Computed bonds broken and formed (gas phase, 298.15 K, bond dissociation enthalpies in kcal/mol, ±0.6 kcal/mol):

CS(=O)(=O)CCCCOS(C)(=O)=O + ClCl (chlorine) -> CS(=O)(=O)CCCCl + CS(=O)(=O)OCCl: ΔH -15.1 kcal/mol
  broken: C-C in CS(=O)(=O)CCCCOS(C)(=O)=O 92.9, Cl-Cl in ClCl (chlorine) 57.8
  formed: C-Cl in CS(=O)(=O)CCCCl 85.3, C-Cl in CS(=O)(=O)OCCl 80.5